Bonds broken and formed (calculated, gas phase, 298.15 K, bond dissociation enthalpies in kJ/mol, from a machine-learned potential, ±2 kJ/mol)

C#Cc1ccncc1S + hydrogen bromide (Br) -> C#Cc1ccncc1Br + hydrogen sulfide (S)
Broken: C-S in C#Cc1ccncc1S 377, Br-H in hydrogen bromide (Br) 365
Formed: C-Br in C#Cc1ccncc1Br 344, S-H in hydrogen sulfide (S) 380
ΔH = 742 - 724 = 18 kJ/mol